Conformers of O=C(OC(F)(F)F)c1conn1 (calculated, gas phase, atoms numbered as in the SMILES, hydrogens last, ±0.4 kJ/mol)

{"conformer": "1", "shape": "O1-C2-O3-C4 0°; C2-O3-C4-F5 -62°; O1-C2-C8-C9 -1°", "delta_e_kj_per_mol": 0.00}
{"conformer": "2", "shape": "O1-C2-O3-C4 0°; C2-O3-C4-F5 -61°; O1-C2-C8-C9 -180°", "delta_e_kj_per_mol": 1.05}
{"conformer": "3", "shape": "O1-C2-O3-C4 148°; C2-O3-C4-F5 -146°; O1-C2-C8-C9 -11°", "delta_e_kj_per_mol": 28.51}

13
O=C(OC(F)(F)F)c1conn1 conformer 1, 0.00 kJ/mol
O -1.499 0.193 0.795
C -0.479 0.132 0.178
O -0.154 0.926 -0.891
C -1.075 1.867 -1.288
F -2.208 1.310 -1.675
F -0.541 2.502 -2.311
F -1.329 2.739 -0.329
C 0.605 -0.809 0.462
C 0.652 -1.738 1.453
O 1.788 -2.394 1.383
N 2.505 -1.811 0.238
N 1.785 -0.920 -0.241
H -0.048 -1.997 2.227

13
O=C(OC(F)(F)F)c1conn1 conformer 2, 1.05 kJ/mol
O 1.405 1.301 0.449
C 0.575 0.495 0.182
O -0.735 0.792 -0.160
C -1.102 2.115 -0.193
F -0.969 2.691 0.987
F -2.376 2.138 -0.537
F -0.407 2.795 -1.086
C 0.736 -0.958 0.151
C -0.150 -1.947 -0.141
O 0.445 -3.115 -0.036
N 1.831 -2.808 0.360
N 1.932 -1.575 0.449
H -1.186 -1.924 -0.425

13
O=C(OC(F)(F)F)c1conn1 conformer 3, 28.51 kJ/mol
O -1.556 -1.704 0.425
C -0.781 -0.932 -0.050
O -0.824 -0.727 -1.414
C -0.521 0.455 -2.030
F -1.316 0.558 -3.079
F 0.727 0.484 -2.455
F -0.734 1.498 -1.236
C 0.246 -0.269 0.759
C 0.308 -0.269 2.118
O 1.384 0.378 2.506
N 2.051 0.804 1.271
N 1.359 0.411 0.317
H -0.342 -0.686 2.865